Reaction thermochemistry, calculated (isolated molecules, 298.15 K, machine-learned potential, ±0.6 kcal/mol)

reaction	reaction enthalpy (kcal/mol)
O=C1CC(O)CCN1[N+](=O)[O-] → O=C1CCN([N+](=O)[O-])C(=O)C1 + [H][H]	18.0
O=C1CC(S)CCN1Br + ClCl → O=C1C(Cl)C(S)CCN1Br + Cl	-26.4